Conformers (calculated, gas phase, atoms numbered as in the SMILES, hydrogens last, machine-learned potential, ±0.4 kJ/mol)

**CO[C@H]1CNC[C@H](C(F)F)C[C@](NO)(OCc2cncs2)C1**

| conformer | shape | relative energy (kJ/mol) |
| --- | --- | --- |
| 1 | C1-O2-C3-C4 168°; C6-C7-C8-F9 56°; C11-C12-N13-O14 -41°; C12-N13-O14-H37 -112°; C11-C12-O15-C16 166°; hydrogen bond N13-H···O2 2.29 Å | 0.00 |
| 2 | C1-O2-C3-C4 82°; C6-C7-C8-F9 -60°; C11-C12-N13-O14 175°; C12-N13-O14-H37 -122°; C11-C12-O15-C16 177° | 1.47 |
| 3 | C1-O2-C3-C4 156°; C6-C7-C8-F9 60°; C11-C12-N13-O14 74°; C12-N13-O14-H37 -130°; C11-C12-O15-C16 51° | 2.88 |
| 4 | C1-O2-C3-C4 -65°; C6-C7-C8-F9 59°; C11-C12-N13-O14 -40°; C12-N13-O14-H37 -114°; C11-C12-O15-C16 178° | 6.90 |
| 5 | C1-O2-C3-C4 69°; C6-C7-C8-F9 -61°; C11-C12-N13-O14 -65°; C12-N13-O14-H37 -48°; C11-C12-O15-C16 -70°; hydrogen bond O14-H···O15 2.09 Å | 8.82 |

**CO[C@H]1CNC[C@H](C(F)F)C[C@@](NO)(OCc2cncs2)C1**

| conformer | shape | relative energy (kJ/mol) |
| --- | --- | --- |
| 1 | C1-O2-C3-C4 153°; C6-C7-C8-F9 173°; C11-C12-N13-O14 -173°; C12-N13-O14-H37 -109°; C11-C12-O15-C16 -58°; hydrogen bond N13-H···N5 2.08 Å | 0.00 |
| 2 | C1-O2-C3-C4 90°; C6-C7-C8-F9 174°; C11-C12-N13-O14 -172°; C12-N13-O14-H37 -104°; C11-C12-O15-C16 -62°; hydrogen bond N13-H···N5 2.17 Å | 0.73 |
| 3 | C1-O2-C3-C4 161°; C6-C7-C8-F9 -61°; C11-C12-N13-O14 166°; C12-N13-O14-H37 -51°; C11-C12-O15-C16 116°; hydrogen bond O14-H···O15 2.13 Å | 8.79 |
| 4 | C1-O2-C3-C4 158°; C6-C7-C8-F9 54°; C11-C12-N13-O14 -164°; C12-N13-O14-H37 -116°; C11-C12-O15-C16 -66° | 11.68 |
| 5 | C1-O2-C3-C4 81°; C6-C7-C8-F9 56°; C11-C12-N13-O14 -64°; C12-N13-O14-H37 -126°; C11-C12-O15-C16 174° | 14.93 |

**CO[C@H]1CNC[C@@H](C(F)F)C[C@](NO)(OCc2cncs2)C1**

| conformer | shape | relative energy (kJ/mol) |
| --- | --- | --- |
| 1 | C1-O2-C3-C4 75°; C6-C7-C8-F9 -55°; C11-C12-N13-O14 -59°; C12-N13-O14-H37 125°; C11-C12-O15-C16 60° | 0.00 |
| 2 | C1-O2-C3-C4 156°; C6-C7-C8-F9 53°; C11-C12-N13-O14 -34°; C12-N13-O14-H37 -106°; C11-C12-O15-C16 165° | 1.08 |
| 3 | C1-O2-C3-C4 157°; C6-C7-C8-F9 -177°; C11-C12-N13-O14 -170°; C12-N13-O14-H37 41°; C11-C12-O15-C16 48°; hydrogen bond O14-H···O15 2.15 Å | 2.51 |
| 4 | C1-O2-C3-C4 157°; C6-C7-C8-F9 -56°; C11-C12-N13-O14 60°; C12-N13-O14-H37 124°; C11-C12-O15-C16 166° | 7.90 |
| 5 | C1-O2-C3-C4 -63°; C6-C7-C8-F9 -54°; C11-C12-N13-O14 168°; C12-N13-O14-H37 129°; C11-C12-O15-C16 -174° | 12.37 |